Geometry, computed (gas phase, Å, at the energy minimum):

41
C15H19F3N2O2
C -0.84 2.06 -2.43
H -2.43 -0.35 1.43
F -2.72 1.23 -4.48
H -2.44 0.75 0.06
C 0.64 -2.58 3.22
C 0.28 -1.10 1.22
H -1.64 4.77 -1.00
C -0.45 0.14 0.69
C 0.43 0.05 -2.90
H 1.41 0.54 -2.91
H -0.36 -0.68 3.25
C -0.60 1.04 -3.48
N 1.96 -2.07 3.53
H 1.26 0.88 -0.40
C 2.61 -1.40 2.43
C 1.79 -0.90 1.27
O -0.75 2.98 -0.44
C -1.87 0.35 -3.94
H 2.27 -0.99 0.31
H 0.20 -2.96 4.14
C -0.46 1.86 -1.15
H 3.26 0.67 1.88
O 0.11 -0.37 -1.58
C -0.27 -1.54 2.58
H 1.77 0.58 2.93
H 0.75 -3.43 2.54
N -1.40 3.33 -2.55
C -1.94 -0.12 0.48
F -2.50 -0.27 -2.95
H -2.09 -0.95 -0.20
H 3.58 -1.80 2.18
C 0.20 0.65 -0.59
H 1.92 -1.46 4.34
H -0.32 0.94 1.42
C 2.42 0.08 2.22
H -0.17 1.50 -4.37
H -1.27 -1.95 2.45
F -1.59 -0.56 -4.88
C -1.32 3.81 -1.36
H 0.10 -1.92 0.52
H 0.48 -0.85 -3.50
SMILES: C[C@@H]([C@@H]1CCN[C@@H]2C[C@H]12)[C@H]1OC[C@@H](C(F)(F)F)c2ncoc21